Computed electron affinities of radicals (isolated molecules, 298.15 K, from a machine-learned potential, ±2 kJ/mol)

radical,anion,electron affinity (kJ/mol)
[CH2]C(=O)NCCc1cccc(C(N)=O)c1,[CH2-]C(=O)NCCc1cccc(C(N)=O)c1,210.0
CC(=O)[N]CCc1cccc(C(N)=O)c1,CC(=O)[N-]CCc1cccc(C(N)=O)c1,323.6
CC(=O)NCCc1cccc(C([NH])=O)c1,CC(=O)NCCc1cccc(C([NH-])=O)c1,322.0
CCC[C](O)C#N,CCC[C-](O)C#N,102.6
CCCC([O])C#N,CCCC([O-])C#N,276.4
[O]CN1CCC(S)C1,[O-]CN1CCC(S)C1,223.2
OCN1CCC([S])C1,OCN1CCC([S-])C1,224.2
CCC(C)P([O])(=O)O,CCC(C)P(=O)([O-])O,403.6
[CH2]C(=O)NC(CO)OP(=O)(O)O,[CH2-]C(=O)NC(CO)OP(=O)(O)O,254.6
CC(=O)[N]C(CO)OP(=O)(O)O,CC(=O)[N-]C(CO)OP(=O)(O)O,363.3
CC(=O)NC(CO)OP([O])(=O)O,CC(=O)NC(CO)OP(=O)([O-])O,469.9
CP(C)c1cc(F)c(S(=O)(=O)[N]c2ccns2)cc1Br,CP(C)c1cc(F)c(S(=O)(=O)[N-]c2ccns2)cc1Br,351.5